Bond lengths and angles, computed (isolated molecules, atoms numbered as in the SMILES, hydrogens last)

**C=Cc1ccc(C)cc1[C@H](CCO)Oc1noc(N)n1**

| bond | length (Å) |
| --- | --- |
| C1=C2 | 1.337 |
| C2-C3 | 1.474 |
| C3:C4 | 1.397 |
| C4:C5 | 1.388 |
| C5:C6 | 1.391 |
| C6-C7 | 1.502 |
| C6:C8 | 1.394 |
| C8:C9 | 1.392 |
| C9-C10 | 1.504 |
| C10-C11 | 1.529 |
| C11-C12 | 1.520 |
| C12-O13 | 1.418 |
| C10-O14 | 1.456 |
| O14-C15 | 1.320 |
| C15:N16 | 1.312 |
| N16:O17 | 1.424 |
| O17:C18 | 1.332 |
| C18-N19 | 1.352 |
| C18:N20 | 1.299 |
| C9:C3 | 1.407 |
| N20:C15 | 1.366 |

| angle | value (degrees) |
| --- | --- |
| C1-C2-C3 | 124.1 |
| C2-C3-C4 | 120.0 |
| C2-C3-C9 | 122.2 |
| C4-C3-C9 | 117.9 |
| C3-C4-C5 | 121.7 |
| C4-C5-C6 | 120.7 |
| C5-C6-C7 | 121.5 |
| C5-C6-C8 | 117.7 |
| C7-C6-C8 | 120.8 |
| C6-C8-C9 | 122.3 |
| C8-C9-C10 | 117.1 |
| C8-C9-C3 | 119.7 |
| C10-C9-C3 | 123.1 |
| C9-C10-C11 | 114.0 |

**C=Cc1ccc(C)cc1/C=C(/O)[C@H](C#N)c1nnc[nH]1**

| bond | length (Å) |
| --- | --- |
| C1=C2 | 1.337 |
| C2-C3 | 1.471 |
| C3:C4 | 1.397 |
| C4:C5 | 1.386 |
| C5:C6 | 1.395 |
| C6-C7 | 1.502 |
| C6:C8 | 1.391 |
| C8:C9 | 1.398 |
| C9-C10 | 1.475 |
| C10=C11 | 1.336 |
| C11-O12 | 1.368 |
| C11-C13 | 1.508 |
| C13-C14 | 1.472 |
| C14#N15 | 1.156 |
| C13-C16 | 1.498 |
| C16:N17 | 1.306 |
| N17:N18 | 1.383 |
| N18:C19 | 1.305 |
| C19:N20 | 1.361 |
| C9:C3 | 1.406 |
| N20:C16 | 1.358 |

| angle | value (degrees) |
| --- | --- |
| C1-C2-C3 | 125.0 |
| C2-C3-C4 | 121.0 |
| C2-C3-C9 | 120.6 |
| C4-C3-C9 | 118.3 |
| C3-C4-C5 | 121.3 |
| C4-C5-C6 | 120.8 |
| C5-C6-C7 | 121.3 |
| C5-C6-C8 | 118.1 |
| C7-C6-C8 | 120.6 |
| C6-C8-C9 | 121.9 |
| C8-C9-C10 | 120.2 |
| C8-C9-C3 | 119.6 |
| C10-C9-C3 | 120.2 |
| C9-C10-C11 | 125.5 |

**C=Cc1ccc(C)cc1/C=C(\O)[C@H](C#N)c1nnc[nH]1**

| bond | length (Å) |
| --- | --- |
| C1=C2 | 1.336 |
| C2-C3 | 1.473 |
| C3:C4 | 1.397 |
| C4:C5 | 1.386 |
| C5:C6 | 1.395 |
| C6-C7 | 1.503 |
| C6:C8 | 1.390 |
| C8:C9 | 1.400 |
| C9-C10 | 1.467 |
| C10=C11 | 1.340 |
| C11-O12 | 1.352 |
| C11-C13 | 1.525 |
| C13-C14 | 1.462 |
| C14#N15 | 1.156 |
| C13-C16 | 1.505 |
| C16:N17 | 1.307 |
| N17:N18 | 1.380 |
| N18:C19 | 1.304 |
| C19:N20 | 1.364 |
| C9:C3 | 1.410 |
| N20:C16 | 1.355 |

| angle | value (degrees) |
| --- | --- |
| C1-C2-C3 | 124.4 |
| C2-C3-C4 | 119.9 |
| C2-C3-C9 | 121.4 |
| C4-C3-C9 | 118.7 |
| C3-C4-C5 | 121.3 |
| C4-C5-C6 | 120.5 |
| C5-C6-C7 | 120.8 |
| C5-C6-C8 | 118.5 |
| C7-C6-C8 | 120.7 |
| C6-C8-C9 | 121.9 |
| C8-C9-C10 | 121.8 |
| C8-C9-C3 | 119.1 |
| C10-C9-C3 | 119.1 |
| C9-C10-C11 | 127.6 |

**C=Cc1ccc(C=C)c(O[C@]2(S)CC[C@H](C#N)C2)c1**

| bond | length (Å) |
| --- | --- |
| C1=C2 | 1.337 |
| C2-C3 | 1.467 |
| C3:C4 | 1.397 |
| C4:C5 | 1.386 |
| C5:C6 | 1.397 |
| C6-C7 | 1.468 |
| C7=C8 | 1.337 |
| C6:C9 | 1.403 |
| C9-O10 | 1.385 |
| O10-C11 | 1.414 |
| C11-S12 | 1.836 |
| C11-C13 | 1.524 |
| C13-C14 | 1.530 |
| C14-C15 | 1.559 |
| C15-C16 | 1.461 |
| C16#N17 | 1.157 |
| C15-C18 | 1.542 |
| C9:C19 | 1.385 |
| C19:C3 | 1.397 |
| C18-C11 | 1.530 |

| angle | value (degrees) |
| --- | --- |
| C1-C2-C3 | 126.3 |
| C2-C3-C4 | 119.3 |
| C2-C3-C19 | 122.4 |
| C4-C3-C19 | 118.3 |
| C3-C4-C5 | 121.0 |
| C4-C5-C6 | 121.3 |
| C5-C6-C7 | 122.1 |
| C5-C6-C9 | 117.3 |
| C7-C6-C9 | 120.6 |
| C6-C7-C8 | 124.7 |
| C6-C9-O10 | 118.1 |
| C6-C9-C19 | 121.8 |
| O10-C9-C19 | 120.1 |
| C9-O10-C11 | 117.3 |

**C=Cc1ccc(/C=N/[C@H]2CC[C@H]3NCOC[C@H]32)cc1F**

| bond | length (Å) |
| --- | --- |
| C1=C2 | 1.337 |
| C2-C3 | 1.466 |
| C3:C4 | 1.398 |
| C4:C5 | 1.387 |
| C5:C6 | 1.395 |
| C6-C7 | 1.467 |
| C7=N8 | 1.271 |
| N8-C9 | 1.447 |
| C9-C10 | 1.541 |
| C10-C11 | 1.541 |
| C11-C12 | 1.541 |
| C12-N13 | 1.461 |
| N13-C14 | 1.438 |
| C14-O15 | 1.417 |
| O15-C16 | 1.419 |
| C16-C17 | 1.524 |
| C6:C18 | 1.395 |
| C18:C19 | 1.377 |
| C19-F20 | 1.345 |
| C19:C3 | 1.397 |
| C17-C9 | 1.528 |
| C17-C12 | 1.538 |

| angle | value (degrees) |
| --- | --- |
| C1-C2-C3 | 125.2 |
| C2-C3-C4 | 123.5 |
| C2-C3-C19 | 120.1 |
| C4-C3-C19 | 116.4 |
| C3-C4-C5 | 121.3 |
| C4-C5-C6 | 120.6 |
| C5-C6-C7 | 119.5 |
| C5-C6-C18 | 119.3 |
| C7-C6-C18 | 121.1 |
| C6-C7-N8 | 122.6 |
| C7-N8-C9 | 117.3 |
| N8-C9-C10 | 111.6 |
| N8-C9-C17 | 112.7 |
| C10-C9-C17 | 104.2 |